Computed positions (bohr), relaxed positions (bohr), forces (hartree/bohr, ±0.00018) and work on the way back, half of force times distance (hartree), distorted molecules. Atoms in the order of the SMILES, hydrogens last

CSC(=O)CC(=O)c1ccccc1:

| atom | x (bohr) | y (bohr) | z (bohr) | x0 (bohr) | y0 (bohr) | z0 (bohr) | Fx (hartree/bohr) | Fy (hartree/bohr) | Fz (hartree/bohr) | work (hartree) |
| --- | --- | --- | --- | --- | --- | --- | --- | --- | --- | --- |
| C1 | 2.317 | 5.290 | -4.582 | 2.317 | 5.290 | -4.582 | 0.0006 | 0.0005 | 0.0001 | 0.0000 |
| S2 | 3.441 | 4.032 | -1.634 | 3.441 | 4.032 | -1.634 | 0.0001 | 0.0009 | 0.0003 | 0.0000 |
| C3 | 3.179 | 0.789 | -2.353 | 3.179 | 0.789 | -2.353 | -0.0015 | -0.0014 | -0.0017 | 0.0000 |
| O4 | 2.451 | 0.014 | -4.372 | 2.451 | 0.014 | -4.372 | 0.0013 | 0.0012 | 0.0001 | 0.0000 |
| C5 | 3.940 | -0.925 | -0.181 | 3.940 | -0.925 | -0.181 | -0.0004 | -0.0011 | 0.0007 | 0.0000 |
| C6 | 2.319 | -0.519 | 2.164 | 2.319 | -0.519 | 2.164 | 0.0066 | -0.0022 | -0.0096 | 0.0000 |
| O7 | 3.251 | 0.391 | 4.051 | 3.251 | 0.391 | 4.051 | -0.0064 | -0.0024 | -0.0023 | 0.0000 |
| C8 | -0.394 | -1.257 | 2.070 | -0.394 | -1.257 | 2.070 | 0.0304 | 0.0622 | 0.1289 | 0.0000 |
| C9 | -1.797 | -2.318 | 0.462 | -1.460 | -2.434 | -0.036 | 0.1630 | -0.0593 | -0.2433 | 0.0915 |
| C10 | -4.002 | -3.103 | -0.020 | -4.002 | -3.103 | -0.020 | -0.1346 | -0.0241 | 0.0268 | 0.0000 |
| C11 | -5.483 | -2.598 | 2.088 | -5.483 | -2.598 | 2.088 | -0.0312 | -0.0054 | 0.0067 | 0.0000 |
| C12 | -4.427 | -1.418 | 4.193 | -4.427 | -1.418 | 4.193 | -0.0008 | 0.0008 | 0.0023 | 0.0000 |
| C13 | -1.894 | -0.751 | 4.184 | -1.894 | -0.751 | 4.184 | 0.0055 | 0.0139 | 0.0291 | 0.0000 |
| H14 | 3.560 | 4.719 | -6.111 | 3.560 | 4.719 | -6.111 | 0.0000 | -0.0001 | 0.0001 | 0.0000 |
| H15 | 2.327 | 7.334 | -4.384 | 2.327 | 7.334 | -4.384 | 0.0000 | -0.0003 | -0.0001 | 0.0000 |
| H16 | 0.416 | 4.619 | -4.948 | 0.416 | 4.619 | -4.948 | -0.0005 | -0.0002 | -0.0001 | 0.0000 |
| H17 | 3.802 | -2.864 | -0.855 | 3.802 | -2.864 | -0.855 | -0.0008 | 0.0003 | -0.0002 | 0.0000 |
| H18 | 5.880 | -0.513 | 0.364 | 5.880 | -0.513 | 0.364 | -0.0003 | 0.0003 | 0.0004 | 0.0000 |
| H19 | -0.338 | -2.820 | -1.698 | -0.338 | -2.820 | -1.698 | -0.0374 | 0.0126 | 0.0572 | 0.0000 |
| H20 | -4.819 | -4.013 | -1.654 | -4.819 | -4.013 | -1.654 | 0.0108 | 0.0022 | -0.0014 | 0.0000 |
| H21 | -7.459 | -3.119 | 2.096 | -7.459 | -3.119 | 2.096 | -0.0021 | 0.0008 | 0.0033 | 0.0000 |
| H22 | -5.578 | -1.024 | 5.831 | -5.578 | -1.024 | 5.831 | 0.0001 | -0.0001 | -0.0004 | 0.0000 |
| H23 | -1.032 | 0.165 | 5.792 | -1.032 | 0.165 | 5.792 | -0.0024 | 0.0009 | 0.0033 | 0.0000 |

Sum of the work: 0.0915 hartree. Energy above the relaxed shape: 0.1066 hartree

CS/C=C\c1cccc(CC#N)c1:

| atom | x (bohr) | y (bohr) | z (bohr) | x0 (bohr) | y0 (bohr) | z0 (bohr) | Fx (hartree/bohr) | Fy (hartree/bohr) | Fz (hartree/bohr) | work (hartree) |
| --- | --- | --- | --- | --- | --- | --- | --- | --- | --- | --- |
| C1 | 6.716 | -1.780 | 4.907 | 6.732 | -1.849 | 4.924 | 0.0016 | -0.0199 | -0.0027 | 0.0007 |
| S2 | 3.923 | -0.684 | 3.287 | 3.983 | -0.671 | 3.296 | 0.0058 | 0.0035 | 0.0082 | 0.0002 |
| C3 | 4.452 | -2.060 | 0.397 | 4.445 | -2.119 | 0.369 | 0.0041 | -0.0263 | -0.0350 | 0.0013 |
| C4 | 2.906 | -2.277 | -1.645 | 2.858 | -2.188 | -1.614 | -0.0415 | 0.0500 | 0.0433 | 0.0039 |
| C5 | 0.269 | -1.064 | -1.922 | 0.334 | -1.101 | -1.887 | 0.0600 | -0.0355 | 0.0062 | 0.0027 |
| C6 | -1.207 | -2.044 | -3.844 | -1.203 | -1.984 | -3.858 | -0.0308 | 0.0220 | -0.0047 | 0.0006 |
| C7 | -3.635 | -1.001 | -4.129 | -3.623 | -1.049 | -4.199 | 0.0171 | -0.0447 | -0.0399 | 0.0026 |
| C8 | -4.501 | 0.858 | -2.544 | -4.572 | 0.805 | -2.588 | -0.0485 | -0.0153 | -0.0345 | 0.0029 |
| C9 | -3.077 | 1.742 | -0.679 | -3.069 | 1.726 | -0.645 | 0.0402 | 0.0107 | 0.0380 | 0.0007 |
| C10 | -3.999 | 3.719 | 1.111 | -3.960 | 3.762 | 1.160 | 0.0525 | 0.0249 | 0.0224 | 0.0021 |
| C11 | -6.435 | 4.688 | 0.739 | -6.523 | 4.657 | 0.654 | -0.0731 | 0.0134 | -0.0229 | 0.0040 |
| N12 | -8.494 | 5.337 | 0.244 | -8.550 | 5.353 | 0.237 | 0.0308 | -0.0068 | 0.0101 | -0.0010 |
| C13 | -0.607 | 0.778 | -0.322 | -0.634 | 0.779 | -0.307 | -0.0282 | 0.0108 | -0.0093 | 0.0003 |
| H14 | 8.464 | -1.264 | 3.958 | 8.447 | -1.259 | 3.961 | -0.0027 | 0.0048 | -0.0019 | 0.0000 |
| H15 | 6.706 | -3.862 | 5.116 | 6.664 | -3.895 | 5.084 | -0.0032 | 0.0109 | -0.0021 | -0.0001 |
| H16 | 6.684 | -0.977 | 6.772 | 6.698 | -1.020 | 6.802 | -0.0002 | 0.0053 | 0.0070 | 0.0000 |
| H17 | 6.226 | -3.119 | 0.133 | 6.247 | -3.071 | 0.198 | -0.0055 | 0.0094 | 0.0100 | 0.0005 |
| H18 | 3.511 | -3.262 | -3.226 | 3.521 | -3.246 | -3.235 | 0.0136 | -0.0186 | -0.0255 | 0.0000 |
| H19 | -0.494 | -3.449 | -5.140 | -0.480 | -3.426 | -5.114 | -0.0004 | -0.0017 | 0.0014 | 0.0000 |
| H20 | -4.768 | -1.826 | -5.721 | -4.783 | -1.758 | -5.722 | 0.0055 | 0.0153 | 0.0206 | 0.0005 |
| H21 | -6.449 | 1.434 | -2.805 | -6.463 | 1.532 | -2.859 | 0.0018 | 0.0065 | 0.0021 | 0.0002 |
| H22 | -3.856 | 3.090 | 3.076 | -3.901 | 3.062 | 3.096 | 0.0010 | -0.0027 | -0.0020 | 0.0000 |
| H23 | -2.720 | 5.448 | 1.029 | -2.692 | 5.385 | 1.071 | -0.0093 | -0.0212 | 0.0003 | 0.0005 |
| H24 | 0.539 | 1.569 | 1.113 | 0.522 | 1.571 | 1.180 | 0.0092 | 0.0051 | 0.0111 | 0.0003 |

Sum of the work: 0.0231 hartree. Energy above the relaxed shape: 0.0230 hartree